Bonds broken and formed, calculated (gas phase, 298.15 K, bond dissociation enthalpies in kJ/mol, ±1.8 kJ/mol):

CN=CCBr + F -> FCBr + C=NC
Broken: C-C in CN=CCBr 372, F-H in F 570
Formed: C-F in FCBr 458, C-H in C=NC 406
ΔH = 942 - 864 = 78 kJ/mol

CC=CC(C)C + O -> CO + CC=CCC
Broken: C-C in CC=CC(C)C 310, O-H in O 496
Formed: C-O in CO 384, C-H in CC=CCC 353
ΔH = 806 - 737 = 69 kJ/mol

CNC(=O)CCl + Cl -> O=C(Cl)CCl + CN
Broken: C-N in CNC(=O)CCl 413, Cl-H in Cl 431
Formed: C-Cl in O=C(Cl)CCl 345, N-H in CN 416
ΔH = 844 - 761 = 83 kJ/mol

Cc1cc(N)no1 + Cl -> Nc1cc(Cl)on1 + C
Broken: C-C in Cc1cc(N)no1 468, Cl-H in Cl 431
Formed: C-Cl in Nc1cc(Cl)on1 415, C-H in C 438
ΔH = 899 - 853 = 46 kJ/mol